**Calculated conformers (gas phase, atoms numbered as in the SMILES, hydrogens last, ±0.004 eV)**

C=C[C@@H](CO)S/C=C/[C@@H]1CO1

conformer: shape, energy above the lowest (eV)
1: C1-C2-C3-C4 126°; C2-C3-C4-O5 -173°; C3-C4-O5-H18 -51°; C2-C3-S6-C7 79°; C3-S6-C7-C8 -147°, 0.000
2: C1-C2-C3-C4 125°; C2-C3-C4-O5 -173°; C3-C4-O5-H18 -52°; C2-C3-S6-C7 75°; C3-S6-C7-C8 159°, 0.006
3: C1-C2-C3-C4 119°; C2-C3-C4-O5 -177°; C3-C4-O5-H18 -50°; C2-C3-S6-C7 -65°; C3-S6-C7-C8 -140°, 0.007
4: C1-C2-C3-C4 132°; C2-C3-C4-O5 61°; C3-C4-O5-H18 53°; C2-C3-S6-C7 175°; C3-S6-C7-C8 147°, 0.014
5: C1-C2-C3-C4 -9°; C2-C3-C4-O5 66°; C3-C4-O5-H18 49°; C2-C3-S6-C7 159°; C3-S6-C7-C8 -176°, 0.040

C=C[C@@H](CO)S/C=C/[C@H]1CO1

1: C1-C2-C3-C4 -8°; C2-C3-C4-O5 -174°; C3-C4-O5-H18 -54°; C2-C3-S6-C7 -58°; C3-S6-C7-C8 171°, 0.000
2: C1-C2-C3-C4 116°; C2-C3-C4-O5 -178°; C3-C4-O5-H18 -49°; C2-C3-S6-C7 -57°; C3-S6-C7-C8 146°, 0.012
3: C1-C2-C3-C4 -6°; C2-C3-C4-O5 -180°; C3-C4-O5-H18 -67°; C2-C3-S6-C7 138°; C3-S6-C7-C8 -153°, 0.039
4: C1-C2-C3-C4 -9°; C2-C3-C4-O5 -174°; C3-C4-O5-H18 -54°; C2-C3-S6-C7 -62°; C3-S6-C7-C8 -148°, 0.050
5: C1-C2-C3-C4 -5°; C2-C3-C4-O5 -175°; C3-C4-O5-H18 -54°; C2-C3-S6-C7 -54°; C3-S6-C7-C8 155°, 0.076

C=C[C@@H](CO)S/C=C\[C@@H]1CO1

1: C1-C2-C3-C4 -9°; C2-C3-C4-O5 -174°; C3-C4-O5-H18 -56°; C2-C3-S6-C7 -61°; C3-S6-C7-C8 -150°, 0.000
2: C1-C2-C3-C4 -11°; C2-C3-C4-O5 -176°; C3-C4-O5-H18 -71°; C2-C3-S6-C7 -65°; C3-S6-C7-C8 -127°; hydrogen bond O5-H···O11 2.00 Å, 0.058
3: C1-C2-C3-C4 124°; C2-C3-C4-O5 -173°; C3-C4-O5-H18 -54°; C2-C3-S6-C7 71°; C3-S6-C7-C8 162°, 0.105
4: C1-C2-C3-C4 -8°; C2-C3-C4-O5 66°; C3-C4-O5-H18 47°; C2-C3-S6-C7 162°; C3-S6-C7-C8 152°, 0.135